Proton affinities (calculated, gas phase, 298.15 K, ±2 kJ/mol)

NN1CCC(Cl)C1

{"ion_formed": "N[NH+]1CCC(Cl)C1", "atom": "N", "proton_affinity_kj_per_mol": 929.6}
{"ion_formed": "[NH3+]N1CCC(Cl)C1", "atom": "N", "proton_affinity_kj_per_mol": 905.5}

NN1CCC(O)C1

{"ion_formed": "N[NH+]1CCC(O)C1", "atom": "N", "proton_affinity_kj_per_mol": 947.6}
{"ion_formed": "[NH3+]N1CCC(O)C1", "atom": "N", "proton_affinity_kj_per_mol": 930.4}

NN1CCCC1

{"ion_formed": "N[NH+]1CCCC1", "atom": "N", "proton_affinity_kj_per_mol": 940.7}
{"ion_formed": "[NH3+]N1CCCC1", "atom": "N", "proton_affinity_kj_per_mol": 903.2}

O=C(O)C1CCN(C(F)(F)F)C1

{"ion_formed": "O=C(O)C1CC[NH+](C(F)(F)F)C1", "atom": "N", "proton_affinity_kj_per_mol": 882.9}

O=C(O)C1CCN(C2CC2)C1

{"ion_formed": "O=C(O)C1CC[NH+](C2CC2)C1", "atom": "N", "proton_affinity_kj_per_mol": 975.4}

O=C(O)C1CCN(CO)C1

{"ion_formed": "O=C(O)C1CC[NH+](CO)C1", "atom": "N", "proton_affinity_kj_per_mol": 963.5}

O=C(O)C1CCN(Cc2ccccc2)C1

{"ion_formed": "O=C(O)C1CC[NH+](Cc2ccccc2)C1", "atom": "N", "proton_affinity_kj_per_mol": 989.8}

O=C(O)C1CCN(O)C1

{"ion_formed": "O=C(O)C1CC[NH+](O)C1", "atom": "N", "proton_affinity_kj_per_mol": 927.2}
{"ion_formed": "OC(=[OH+])C1CCN(O)C1", "atom": "O", "proton_affinity_kj_per_mol": 872.7}